**Bond dissociation enthalpy by substituent, computed (gas phase, 298.15 K, ±0.5 kcal/mol)**

substituent: molecule, product, bond dissociation enthalpy (kcal/mol)
- tert-butyl: CC(=O)NC1C=C1C(C)(C)C, CC(=O)NC1[C]=C1C(C)(C)C + [H], 105.0
- silyl: CC(=O)NC1C=C1[SiH3], CC(=O)NC1[C]=C1[SiH3] + [H], 102.5
- 4-(trifluoromethyl)phenyl: CC(=O)NC1C=C1c1ccc(C(F)(F)F)cc1, CC(=O)NC1[C]=C1c1ccc(C(F)(F)F)cc1 + [H], 106.3
- benzyl: CC(=O)NC1C=C1Cc1ccccc1, CC(=O)NC1[C]=C1Cc1ccccc1 + [H], 104.0
- H: CC(=O)NC1C=C1, CC(=O)NC1[C]=C1 + [H], 104.5